## Bond dissociation enthalpy by substituent (computed, gas phase, 298.15 K, ±2 kJ/mol)

| substituent | molecule | product | bond dissociation enthalpy (kJ/mol) |
| --- | --- | --- | --- |
| H | O=C(CO)CBr | O=C([CH]Br)CO + [H] | 378 |
| benzyl | O=C(CBr)C(O)Cc1ccccc1 | O=C([CH]Br)C(O)Cc1ccccc1 + [H] | 379 |
| chloro | O=C(CBr)C(O)Cl | O=C([CH]Br)C(O)Cl + [H] | 382 |
| 2-thienyl | O=C(CBr)C(O)c1cccs1 | O=C([CH]Br)C(O)c1cccs1 + [H] | 383 |
| methylthio | CSC(O)C(=O)CBr | CSC(O)C(=O)[CH]Br + [H] | 384 |
| aminomethyl | NCC(O)C(=O)CBr | NCC(O)C(=O)[CH]Br + [H] | 387 |

| substituent | molecule | product | bond dissociation enthalpy (kJ/mol) |
| --- | --- | --- | --- |
| nitro | O=[N+]([O-])CCC(Cl)[N+](=O)[O-] | [CH2]C[N+](=O)[O-] + O=[N+]([O-])[CH]Cl | 358 |
| cyano | N#CCCC(Cl)[N+](=O)[O-] | [CH2]CC#N + O=[N+]([O-])[CH]Cl | 361 |
| trifluoromethoxy | O=[N+]([O-])C(Cl)CCOC(F)(F)F | O=[N+]([O-])[CH]Cl + [CH2]COC(F)(F)F | 364 |
| H | CCC(Cl)[N+](=O)[O-] | [CH2]C + O=[N+]([O-])[CH]Cl | 365 |
| chloromethyl | O=[N+]([O-])C(Cl)CCCCl | O=[N+]([O-])[CH]Cl + [CH2]CCCl | 367 |
| 4-(trifluoromethyl)phenyl | O=[N+]([O-])C(Cl)CCc1ccc(C(F)(F)F)cc1 | O=[N+]([O-])[CH]Cl + [CH2]Cc1ccc(C(F)(F)F)cc1 | 369 |
| phenoxy | O=[N+]([O-])C(Cl)CCOc1ccccc1 | O=[N+]([O-])[CH]Cl + [CH2]COc1ccccc1 | 369 |

| substituent | molecule | product | bond dissociation enthalpy (kJ/mol) |
| --- | --- | --- | --- |
| carbamoyl | C#CN1CCN(C(N)=O)CC1 | C#CN1C[CH]N(C(N)=O)CC1 + [H] | 388 |
| hydroxymethyl | C#CN1CCN(CO)CC1 | C#CN1C[CH]N(CO)CC1 + [H] | 389 |
| ethyl | C#CN1CCN(CC)CC1 | C#CN1C[CH]N(CC)CC1 + [H] | 389 |
| vinyl | C#CN1CCN(C=C)CC1 | C#CN1C[CH]N(C=C)CC1 + [H] | 389 |
| acetyl | C#CN1CCN(C(C)=O)CC1 | C#CN1C[CH]N(C(C)=O)CC1 + [H] | 396 |
| nitro | C#CN1CCN([N+](=O)[O-])CC1 | C#CN1C[CH]N([N+](=O)[O-])CC1 + [H] | 396 |
| formyl | C#CN1CCN(C=O)CC1 | C#CN1C[CH]N(C=O)CC1 + [H] | 397 |
| methylsulfonyl | C#CN1CCN(S(C)(=O)=O)CC1 | C#CN1C[CH]N(S(C)(=O)=O)CC1 + [H] | 401 |
| cyano | C#CN1CCN(C#N)CC1 | C#CN1C[CH]N(C#N)CC1 + [H] | 402 |
| methoxy | C#CN1CCN(OC)CC1 | C#CN1C[CH]N(OC)CC1 + [H] | 403 |
| hydroxy | C#CN1CCN(O)CC1 | C#CN1C[CH]N(O)CC1 + [H] | 404 |
| acetoxy | C#CN1CCN(OC(C)=O)CC1 | C#CN1C[CH]N(OC(C)=O)CC1 + [H] | 404 |